**Bond lengths and angles (computed, isolated molecules, atoms numbered as in the SMILES, hydrogens last)**

O=C1[C@@H](O)CC[C@@H]1Br

bond: length (Å)
O1=C2: 1.204
C2-C3: 1.517
C3-O4: 1.397
C3-C5: 1.522
C5-C6: 1.538
C6-C7: 1.529
C7-Br8: 1.934
C7-C2: 1.523
C3-H9: 1.101
O4-H10: 0.965
C5-H11: 1.086
C5-H12: 1.091
C6-H13: 1.086
C6-H14: 1.090
C7-H15: 1.088

angle: value (degrees)
O1-C2-C3: 124.2
O1-C2-C7: 127.3
C3-C2-C7: 108.2
C2-C3-O4: 112.4
C2-C3-C5: 102.4
O4-C3-C5: 115.2
C3-C5-C6: 102.4
C5-C6-C7: 103.7
C6-C7-Br8: 114.4
C6-C7-C2: 104.6
Br8-C7-C2: 111.5

C=CO[C@@H](/C=C\C(F)F)c1ccc(Cl)cc1

bond: length (Å)
C1=C2: 1.332
C2-O3: 1.360
O3-C4: 1.421
C4-C5: 1.499
C5=C6: 1.332
C6-C7: 1.491
C7-F8: 1.357
C7-F9: 1.367
C4-C10: 1.516
C10:C11: 1.393
C11:C12: 1.389
C12:C13: 1.389
C13-Cl14: 1.731
C13:C15: 1.388
C15:C16: 1.390
C16:C10: 1.391
C1-H17: 1.078
C1-H18: 1.078
C2-H19: 1.080
C4-H20: 1.093
C5-H21: 1.083
C6-H22: 1.082
C7-H23: 1.088
C11-H24: 1.083
C12-H25: 1.080
C15-H26: 1.080
C16-H27: 1.081

angle: value (degrees)
C1-C2-O3: 128.0
C2-O3-C4: 116.7
O3-C4-C5: 105.9
O3-C4-C10: 112.5
C5-C4-C10: 109.5
C4-C5-C6: 125.9
C5-C6-C7: 124.4
C6-C7-F8: 109.4
C6-C7-F9: 110.7
F8-C7-F9: 106.7
C4-C10-C11: 119.6
C4-C10-C16: 120.9
C11-C10-C16: 119.5
C10-C11-C12: 120.6